Calculated reaction enthalpies from bond strengths (gas phase, 298.15 K, bond dissociation enthalpies in kJ/mol, machine-learned potential, ±2 kJ/mol):

CC(=O)Nc1cnc(C(C)C)cn1 + F -> CF + CCc1cnc(NC(C)=O)cn1; broken C-C in CC(=O)Nc1cnc(C(C)C)cn1 319, F-H in F 570; formed C-F in CF 461, C-H in CCc1cnc(NC(C)=O)cn1 363; ΔH 889 - 824 = 65 kJ/mol

CSc1cc(C=O)no1 + [H][H] -> O=Cc1cc(S)on1 + C; broken S-C in CSc1cc(C=O)no1 282, H-H in [H][H] 435; formed S-H in O=Cc1cc(S)on1 333, C-H in C 438; ΔH 717 - 771 = -54 kJ/mol

CC(C)(C)C1CC(CO)OC1=O + F -> CC(C)(C)C1CC(F)OC1=O + CO; broken C-C in CC(C)(C)C1CC(CO)OC1=O 367, F-H in F 570; formed C-F in CC(C)(C)C1CC(F)OC1=O 493, C-H in CO 402; ΔH 937 - 895 = 42 kJ/mol

N#CCCCB(O)O + CCl -> CCCB(O)O + N#CCCl; broken C-C in N#CCCCB(O)O 344, C-Cl in CCl 350; formed C-C in CCCB(O)O 365, C-Cl in N#CCCl 297; ΔH 694 - 662 = 32 kJ/mol